## Conformers, calculated (gas phase, atoms numbered as in the SMILES, hydrogens last, from a machine-learned potential, ±0.004 eV)

### CC(=O)CC/N=C/OC(C)=O

conformer: shape | relative energy (eV)
- 1: C1-C2-C4-C5 -162°; C2-C4-C5-N6 71°; C4-C5-N6-C7 -115°; N6-C7-O8-C9 174°; C7-O8-C9-C10 177° | 0.000
- 2: C1-C2-C4-C5 179°; C2-C4-C5-N6 175°; C4-C5-N6-C7 122°; N6-C7-O8-C9 177°; C7-O8-C9-C10 178° | 0.043
- 3: C1-C2-C4-C5 -109°; C2-C4-C5-N6 63°; C4-C5-N6-C7 126°; N6-C7-O8-C9 178°; C7-O8-C9-C10 179° | 0.060
- 4: C1-C2-C4-C5 -44°; C2-C4-C5-N6 -53°; C4-C5-N6-C7 -116°; N6-C7-O8-C9 -177°; C7-O8-C9-C10 -178° | 0.074
- 5: C1-C2-C4-C5 -147°; C2-C4-C5-N6 71°; C4-C5-N6-C7 -101°; N6-C7-O8-C9 -73°; C7-O8-C9-C10 175° | 0.086

### N#CCC(=O)C[C@H](O)C(N)=O

- 1: C2-C3-C4-O5 -137°; C3-C4-C6-C7 137°; C4-C6-C7-O8 70°; C6-C7-O8-H17 -49°; C6-C7-C9-N10 159°; hydrogen bond O8-H···O5 2.06 Å | 0.000
- 2: C2-C3-C4-O5 -7°; C3-C4-C6-C7 133°; C4-C6-C7-O8 69°; C6-C7-O8-H17 -47°; C6-C7-C9-N10 155°; hydrogen bond O8-H···O5 2.03 Å | 0.029
- 3: C2-C3-C4-O5 144°; C3-C4-C6-C7 -170°; C4-C6-C7-O8 -65°; C6-C7-O8-H17 67°; C6-C7-C9-N10 128°; hydrogen bond O8-H···O5 2.16 Å | 0.059
- 4: C2-C3-C4-O5 -148°; C3-C4-C6-C7 167°; C4-C6-C7-O8 -156°; C6-C7-O8-H17 -117°; C6-C7-C9-N10 -67°; hydrogen bond O8-H···O11 1.93 Å; hydrogen bond N10-H···O5 2.05 Å | 0.078

### CCSC(=O)CC1CC1

- 1: C1-C2-S3-C4 -80°; C2-S3-C4-O5 -3°; S3-C4-C6-C7 -108°; C4-C6-C7-C8 82° | 0.000
- 2: C1-C2-S3-C4 80°; C2-S3-C4-O5 2°; S3-C4-C6-C7 -127°; C4-C6-C7-C8 86° | 0.006
- 3: C1-C2-S3-C4 -80°; C2-S3-C4-O5 -4°; S3-C4-C6-C7 -89°; C4-C6-C7-C8 -77° | 0.013

### O=C(Br)CCC(=O)c1ccc([N+](=O)[O-])cc1

- 1: O1-C2-C4-C5 -8°; C2-C4-C5-C6 -70°; C4-C5-C6-O7 -6°; C5-C6-C8-C9 -179°; C10-C11-N12-O13 -179° | 0.000
- 2: O1-C2-C4-C5 0°; C2-C4-C5-C6 -180°; C4-C5-C6-O7 0°; C5-C6-C8-C9 -180°; C10-C11-N12-O13 180° | 0.024
- 3: O1-C2-C4-C5 -3°; C2-C4-C5-C6 69°; C4-C5-C6-O7 40°; C5-C6-C8-C9 -153°; C10-C11-N12-O13 -179° | 0.047

### CP(C)[C@H]1C[C@@H](NC(=O)c2ccc(C(F)F)nc2F)CCO1

- 1: C1-P2-C4-C5 -175°; C5-C6-N7-C8 -79°; C6-N7-C8-O9 -2°; N7-C8-C10-C11 180°; C12-C13-C14-F15 -37°; P2 on C4 equatorial; N7 on C6 equatorial | 0.000
- 2: C1-P2-C4-C5 70°; C5-C6-N7-C8 -79°; C6-N7-C8-O9 -2°; N7-C8-C10-C11 178°; C12-C13-C14-F15 44°; P2 on C4 equatorial; N7 on C6 equatorial | 0.029
- 3: C1-P2-C4-C5 -176°; C5-C6-N7-C8 -156°; C6-N7-C8-O9 1°; N7-C8-C10-C11 -174°; C12-C13-C14-F15 123°; P2 on C4 equatorial; N7 on C6 equatorial | 0.087
- 4: C1-P2-C4-C5 -49°; C5-C6-N7-C8 -76°; C6-N7-C8-O9 -2°; N7-C8-C10-C11 180°; C12-C13-C14-F15 35°; P2 on C4 equatorial; N7 on C6 equatorial | 0.089
- 5: C1-P2-C4-C5 -50°; C5-C6-N7-C8 -158°; C6-N7-C8-O9 3°; N7-C8-C10-C11 -177°; C12-C13-C14-F15 26°; P2 on C4 equatorial; N7 on C6 equatorial | 0.099

### NC(=O)/C=C/[C@H]1C[C@H]1c1ccc(Cl)cc1

- 1: H16-N1-C2-O3 -6°; N1-C2-C4-C5 -179°; C4-C5-C6-C7 146°; C7-C8-C9-C10 139° | 0.000
- 2: H16-N1-C2-O3 9°; N1-C2-C4-C5 -20°; C4-C5-C6-C7 149°; C7-C8-C9-C10 141° | 0.024
- 3: H16-N1-C2-O3 10°; N1-C2-C4-C5 174°; C4-C5-C6-C7 -22°; C7-C8-C9-C10 141° | 0.036
- 4: H16-N1-C2-O3 -159°; N1-C2-C4-C5 17°; C4-C5-C6-C7 147°; C7-C8-C9-C10 -42° | 0.043